## Conformers of Cl[C@H]1CCC[C@]1(Cl)O[C@@H]1CCCCNC1, calculated (isolated molecules, atoms numbered as in the SMILES, hydrogens last, from a machine-learned potential, ±0.1 kcal/mol)

conformer: shape, ΔE (kcal/mol)
- 1: C5-C6-O8-C9 60°; C6-O8-C9-C10 -115°, 0.00
- 2: C5-C6-O8-C9 61°; C6-O8-C9-C10 -113°, 0.84
- 3: C5-C6-O8-C9 38°; C6-O8-C9-C10 -161°, 1.84
- 4: C5-C6-O8-C9 61°; C6-O8-C9-C10 -109°, 2.03